Bond dissociation enthalpies (calculated, gas phase, 298.15 K, some bonds left out, ±0.5 kcal/mol)

NCc1ccc(O)o1

{"bond": "O-H", "radicals_formed": "NCc1ccc([O])o1 + [H] (hydrogen atom)", "bond_dissociation_enthalpy_kcal_per_mol": 65.7}
{"bond": "C-N", "radicals_formed": "[NH2] (amino radical) + [CH2]c1ccc(O)o1", "bond_dissociation_enthalpy_kcal_per_mol": 68.6}
{"bond": "C-H", "radicals_formed": "N[CH]c1ccc(O)o1 + [H] (hydrogen atom)", "bond_dissociation_enthalpy_kcal_per_mol": 80.2}
{"bond": "N-H", "radicals_formed": "[NH]Cc1ccc(O)o1 + [H] (hydrogen atom)", "bond_dissociation_enthalpy_kcal_per_mol": 101.2}
{"bond": "C-O", "radicals_formed": "NCc1cc[c]o1 + [OH] (hydroxyl radical)", "bond_dissociation_enthalpy_kcal_per_mol": 117.6}
{"bond": "C-H", "radicals_formed": "NCc1[c]cc(O)o1 + [H] (hydrogen atom)", "bond_dissociation_enthalpy_kcal_per_mol": 119.5}
{"bond": "C-H", "radicals_formed": "NCc1c[c]c(O)o1 + [H] (hydrogen atom)", "bond_dissociation_enthalpy_kcal_per_mol": 121.3}

NC(=O)CCCBr

{"bond": "C-Br", "radicals_formed": "[CH2]CCC(N)=O + [Br] (bromine atom)", "bond_dissociation_enthalpy_kcal_per_mol": 72.7}
{"bond": "C-C", "radicals_formed": "[CH2]C(N)=O + [CH2]CBr", "bond_dissociation_enthalpy_kcal_per_mol": 85.6}
{"bond": "C-C", "radicals_formed": "N[C]=O + [CH2]CCBr", "bond_dissociation_enthalpy_kcal_per_mol": 88.8}
{"bond": "C-C", "radicals_formed": "[CH2]CC(N)=O + [CH2]Br", "bond_dissociation_enthalpy_kcal_per_mol": 91.3}
{"bond": "C-H", "radicals_formed": "NC(=O)C[CH]CBr + [H] (hydrogen atom)", "bond_dissociation_enthalpy_kcal_per_mol": 97.8}
{"bond": "C-H", "radicals_formed": "NC(=O)CC[CH]Br + [H] (hydrogen atom)", "bond_dissociation_enthalpy_kcal_per_mol": 99.3}
{"bond": "C-N", "radicals_formed": "[NH2] (amino radical) + O=[C]CCCBr", "bond_dissociation_enthalpy_kcal_per_mol": 99.6}
{"bond": "N-H", "radicals_formed": "[NH]C(=O)CCCBr + [H] (hydrogen atom)", "bond_dissociation_enthalpy_kcal_per_mol": 112.6}

CCC1CCN(Cc2ccccc2)CC1

{"bond": "C-N", "radicals_formed": "CCC1CC[N]CC1 + [CH2]c1ccccc1 (benzyl radical)", "bond_dissociation_enthalpy_kcal_per_mol": 69.9}
{"bond": "C-H", "radicals_formed": "CCC1CCN([CH]c2ccccc2)CC1 + [H] (hydrogen atom)", "bond_dissociation_enthalpy_kcal_per_mol": 84.3}
{"bond": "C-C", "radicals_formed": "[CH2]C (ethyl radical) + [CH]1CCN(Cc2ccccc2)CC1", "bond_dissociation_enthalpy_kcal_per_mol": 88.2}
{"bond": "C-C", "radicals_formed": "[CH3] (methyl radical) + [CH2]C1CCN(Cc2ccccc2)CC1", "bond_dissociation_enthalpy_kcal_per_mol": 89.3}
{"bond": "C-H", "radicals_formed": "CCC1C[CH]N(Cc2ccccc2)CC1 + [H] (hydrogen atom)", "bond_dissociation_enthalpy_kcal_per_mol": 92.2}
{"bond": "C-C", "radicals_formed": "[CH2]N1CCC(CC)CC1 + [c]1ccccc1 (phenyl radical)", "bond_dissociation_enthalpy_kcal_per_mol": 96.4}
{"bond": "C-H", "radicals_formed": "CC[C]1CCN(Cc2ccccc2)CC1 + [H] (hydrogen atom)", "bond_dissociation_enthalpy_kcal_per_mol": 97.8}
{"bond": "C-H", "radicals_formed": "C[CH]C1CCN(Cc2ccccc2)CC1 + [H] (hydrogen atom)", "bond_dissociation_enthalpy_kcal_per_mol": 98.7}
{"bond": "C-H", "radicals_formed": "CCC1[CH]CN(Cc2ccccc2)CC1 + [H] (hydrogen atom)", "bond_dissociation_enthalpy_kcal_per_mol": 100.4}
{"bond": "C-H", "radicals_formed": "[CH2]CC1CCN(Cc2ccccc2)CC1 + [H] (hydrogen atom)", "bond_dissociation_enthalpy_kcal_per_mol": 100.9}
{"bond": "C-H", "radicals_formed": "CCC1CCN(Cc2c[c]ccc2)CC1 + [H] (hydrogen atom)", "bond_dissociation_enthalpy_kcal_per_mol": 112.3}
{"bond": "C-H", "radicals_formed": "CCC1CCN(Cc2[c]cccc2)CC1 + [H] (hydrogen atom)", "bond_dissociation_enthalpy_kcal_per_mol": 112.6}
{"bond": "C-H", "radicals_formed": "CCC1CCN(Cc2cc[c]cc2)CC1 + [H] (hydrogen atom)", "bond_dissociation_enthalpy_kcal_per_mol": 112.7}

NCCOCc1cccs1

{"bond": "C-O", "radicals_formed": "NCC[O] + [CH2]c1cccs1", "bond_dissociation_enthalpy_kcal_per_mol": 70.9}
{"bond": "C-C", "radicals_formed": "[CH2]N + [CH2]OCc1cccs1", "bond_dissociation_enthalpy_kcal_per_mol": 81.1}
{"bond": "C-H", "radicals_formed": "NCCO[CH]c1cccs1 + [H] (hydrogen atom)", "bond_dissociation_enthalpy_kcal_per_mol": 83.4}
{"bond": "C-N", "radicals_formed": "[NH2] (amino radical) + [CH2]COCc1cccs1", "bond_dissociation_enthalpy_kcal_per_mol": 87.3}
{"bond": "C-O", "radicals_formed": "[CH2]CN + [O]Cc1cccs1", "bond_dissociation_enthalpy_kcal_per_mol": 88.6}
{"bond": "C-H", "radicals_formed": "N[CH]COCc1cccs1 + [H] (hydrogen atom)", "bond_dissociation_enthalpy_kcal_per_mol": 91.5}
{"bond": "C-H", "radicals_formed": "NC[CH]OCc1cccs1 + [H] (hydrogen atom)", "bond_dissociation_enthalpy_kcal_per_mol": 96.6}
{"bond": "N-H", "radicals_formed": "[NH]CCOCc1cccs1 + [H] (hydrogen atom)", "bond_dissociation_enthalpy_kcal_per_mol": 100.7}
{"bond": "C-C", "radicals_formed": "[CH2]OCCN + [c]1cccs1", "bond_dissociation_enthalpy_kcal_per_mol": 104.6}
{"bond": "C-H", "radicals_formed": "NCCOCc1c[c]cs1 + [H] (hydrogen atom)", "bond_dissociation_enthalpy_kcal_per_mol": 115.4}
{"bond": "C-H", "radicals_formed": "NCCOCc1[c]ccs1 + [H] (hydrogen atom)", "bond_dissociation_enthalpy_kcal_per_mol": 115.5}
{"bond": "C-H", "radicals_formed": "NCCOCc1cc[c]s1 + [H] (hydrogen atom)", "bond_dissociation_enthalpy_kcal_per_mol": 117.4}

O=C(CBr)CC(O)S

{"bond": "C-Br", "radicals_formed": "[CH2]C(=O)CC(O)S + [Br] (bromine atom)", "bond_dissociation_enthalpy_kcal_per_mol": 62.1}
{"bond": "C-S", "radicals_formed": "O=C(CBr)C[CH]O + [SH] (sulfanyl radical)", "bond_dissociation_enthalpy_kcal_per_mol": 70.7}
{"bond": "C-C", "radicals_formed": "[CH2]C(=O)CBr + O[CH]S", "bond_dissociation_enthalpy_kcal_per_mol": 78.5}
{"bond": "C-C", "radicals_formed": "O=[C]CC(O)S + [CH2]Br", "bond_dissociation_enthalpy_kcal_per_mol": 82.4}
{"bond": "C-C", "radicals_formed": "O=[C]CBr + [CH2]C(O)S", "bond_dissociation_enthalpy_kcal_per_mol": 83.0}
{"bond": "S-H", "radicals_formed": "O=C(CBr)CC(O)[S] + [H] (hydrogen atom)", "bond_dissociation_enthalpy_kcal_per_mol": 87.9}
{"bond": "C-O", "radicals_formed": "O=C(CBr)C[CH]S + [OH] (hydroxyl radical)", "bond_dissociation_enthalpy_kcal_per_mol": 90.6}
{"bond": "C-H", "radicals_formed": "O=C([CH]Br)CC(O)S + [H] (hydrogen atom)", "bond_dissociation_enthalpy_kcal_per_mol": 91.1}
{"bond": "C-H", "radicals_formed": "O=C(CBr)C[C](O)S + [H] (hydrogen atom)", "bond_dissociation_enthalpy_kcal_per_mol": 91.9}
{"bond": "C-H", "radicals_formed": "O=C([CH]C(O)S)CBr + [H] (hydrogen atom)", "bond_dissociation_enthalpy_kcal_per_mol": 92.6}
{"bond": "O-H", "radicals_formed": "[O]C(S)CC(=O)CBr + [H] (hydrogen atom)", "bond_dissociation_enthalpy_kcal_per_mol": 105.5}

ON1CCN(F)CC1

{"bond": "N-O", "radicals_formed": "[OH] (hydroxyl radical) + FN1CC[N]CC1", "bond_dissociation_enthalpy_kcal_per_mol": 62.4}
{"bond": "F-N", "radicals_formed": "ON1CC[N]CC1 + [F] (fluorine atom)", "bond_dissociation_enthalpy_kcal_per_mol": 70.9}
{"bond": "O-H", "radicals_formed": "[O]N1CCN(F)CC1 + [H] (hydrogen atom)", "bond_dissociation_enthalpy_kcal_per_mol": 75.5}
{"bond": "C-H", "radicals_formed": "ON1[CH]CN(F)CC1 + [H] (hydrogen atom)", "bond_dissociation_enthalpy_kcal_per_mol": 96.5}
{"bond": "C-H", "radicals_formed": "ON1C[CH]N(F)CC1 + [H] (hydrogen atom)", "bond_dissociation_enthalpy_kcal_per_mol": 97.5}